Effects of one substituent, calculated (gas phase, 298.15 K, from a machine-learned potential, ±0.02 eV):

**Bond dissociation enthalpy**

substituent,molecule,product,bond dissociation enthalpy (eV)
methylthio,C=COCC(=C)SC,C=[C]OCC(=C)SC + [H],4.756
benzyl,C=COCC(=C)Cc1ccccc1,C=[C]OCC(=C)Cc1ccccc1 + [H],4.758
dimethylamino,C=COCC(=C)N(C)C,C=[C]OCC(=C)N(C)C + [H],4.760
methylsulfonyl,C=COCC(=C)S(C)(=O)=O,C=[C]OCC(=C)S(C)(=O)=O + [H],4.760
2-furyl,C=COCC(=C)c1ccco1,C=[C]OCC(=C)c1ccco1 + [H],4.760
aminomethyl,C=COCC(=C)CN,C=[C]OCC(=C)CN + [H],4.764
chloromethyl,C=COCC(=C)CCl,C=[C]OCC(=C)CCl + [H],4.766
methylsulfinyl,C=COCC(=C)S(C)=O,C=[C]OCC(=C)S(C)=O + [H],4.767
difluoromethyl,C=COCC(=C)C(F)F,C=[C]OCC(=C)C(F)F + [H],4.769
4-nitrophenyl,C=COCC(=C)c1ccc([N+](=O)[O-])cc1,C=[C]OCC(=C)c1ccc([N+](=O)[O-])cc1 + [H],4.773
acetyl,C=COCC(=C)C(C)=O,C=[C]OCC(=C)C(C)=O + [H],4.777
silyl,C=COCC(=C)[SiH3],C=[C]OCC(=C)[SiH3] + [H],4.777
oxiranyl,C=COCC(=C)C1CO1,C=[C]OCC(=C)C1CO1 + [H],4.784
fluoro,C=COCC(=C)F,C=[C]OCC(=C)F + [H],4.790
trifluoromethoxy,C=COCC(=C)OC(F)(F)F,C=[C]OCC(=C)OC(F)(F)F + [H],4.794
2-hydroxyethyl,C=COCC(=C)CCO,C=[C]OCC(=C)CCO + [H],4.795
cyano,C=COCC(=C)C#N,C=[C]OCC(=C)C#N + [H],4.796
carboxymethyl,C=COCC(=C)CC(=O)O,C=[C]OCC(=C)CC(=O)O + [H],4.799
nitro,C=COCC(=C)[N+](=O)[O-],C=[C]OCC(=C)[N+](=O)[O-] + [H],4.810
4-(trifluoromethyl)phenyl,C=COCC(=C)c1ccc(C(F)(F)F)cc1,C=[C]OCC(=C)c1ccc(C(F)(F)F)cc1 + [H],4.816

substituent,molecule,product,bond dissociation enthalpy (eV)
vinyl,C=CC(C)(OC)OC,C=C[C](C)OC + C[O],3.289
dihydroxyboryl,COC(C)(OC)B(O)O,C[O] + CO[C](C)B(O)O,3.387
carboxy,COC(C)(OC)C(=O)O,C[O] + CO[C](C)C(=O)O,3.403
4-pyridyl,COC(C)(OC)c1ccncc1,C[O] + CO[C](C)c1ccncc1,3.432
4-(trifluoromethyl)phenyl,COC(C)(OC)c1ccc(C(F)(F)F)cc1,C[O] + CO[C](C)c1ccc(C(F)(F)F)cc1,3.438
silyl,COC(C)([SiH3])OC,C[O] + CO[C](C)[SiH3],3.465
carbamoyl,COC(C)(OC)C(N)=O,C[O] + CO[C](C)C(N)=O,3.497
4-fluorophenyl,COC(C)(OC)c1ccc(F)cc1,C[O] + CO[C](C)c1ccc(F)cc1,3.502
nitro,COC(C)(OC)[N+](=O)[O-],C[O] + CO[C](C)[N+](=O)[O-],3.643
methylsulfonyl,COC(C)(OC)S(C)(=O)=O,C[O] + CO[C](C)S(C)(=O)=O,3.684
tert-butyl,COC(C)(OC)C(C)(C)C,C[O] + CO[C](C)C(C)(C)C,3.715
methylsulfinyl,COC(C)(OC)S(C)=O,C[O] + CO[C](C)S(C)=O,3.784
difluoromethyl,COC(C)(OC)C(F)F,C[O] + CO[C](C)C(F)F,3.792
H,COC(C)OC,C[O] + C[CH]OC,3.846
carboxymethyl,COC(C)(CC(=O)O)OC,C[O] + CO[C](C)CC(=O)O,3.862
cyclopropyl,COC(C)(OC)C1CC1,C[O] + CO[C](C)C1CC1,3.862
2-hydroxyethyl,COC(C)(CCO)OC,C[O] + CO[C](C)CCO,3.880
isopropyl,COC(C)(OC)C(C)C,C[O] + CO[C](C)C(C)C,3.896
allyl,C=CCC(C)(OC)OC,C=CC[C](C)OC + C[O],3.905
acetoxy,COC(C)(OC)OC(C)=O,C[O] + CO[C](C)OC(C)=O,3.943

**Deprotonation enthalpy**

substituent,molecule,product,deprotonation enthalpy (eV)
methylsulfonyl,CS(=O)(=O)c1cc(C#N)[nH]n1,CS(=O)(=O)c1cc(C#N)[n-]n1,13.705
trifluoromethyl,N#Cc1cc(C(F)(F)F)n[nH]1,N#Cc1cc(C(F)(F)F)n[n-]1,13.906
formyl,N#Cc1cc(C=O)n[nH]1,N#Cc1cc(C=O)n[n-]1,13.914
carbamoyl,N#Cc1cc(C(N)=O)n[nH]1,N#Cc1cc(C(N)=O)n[n-]1,14.007
methoxycarbonyl,COC(=O)c1cc(C#N)[nH]n1,COC(=O)c1cc(C#N)[n-]n1,14.071
chloro,N#Cc1cc(Cl)n[nH]1,N#Cc1cc(Cl)n[n-]1,14.107
acetoxy,CC(=O)Oc1cc(C#N)[nH]n1,CC(=O)Oc1cc(C#N)[n-]n1,14.132
ethynyl,C#Cc1cc(C#N)[nH]n1,C#Cc1cc(C#N)[n-]n1,14.155
hydroxymethyl,N#Cc1cc(CO)n[nH]1,N#Cc1cc(CO)n[n-]1,14.205
fluoro,N#Cc1cc(F)n[nH]1,N#Cc1cc(F)n[n-]1,14.209
mercapto,N#Cc1cc(S)n[nH]1,N#Cc1cc(S)n[n-]1,14.233
acetamido,CC(=O)Nc1cc(C#N)[nH]n1,CC(=O)Nc1cc(C#N)[n-]n1,14.239
methylthio,CSc1cc(C#N)[nH]n1,CSc1cc(C#N)[n-]n1,14.318
vinyl,C=Cc1cc(C#N)[nH]n1,C=Cc1cc(C#N)[n-]n1,14.341
H,N#Cc1ccn[nH]1,N#Cc1ccn[n-]1,14.477
methoxy,COc1cc(C#N)[nH]n1,COc1cc(C#N)[n-]n1,14.485
cyclopropyl,N#Cc1cc(C2CC2)n[nH]1,N#Cc1cc(C2CC2)n[n-]1,14.486
ethyl,CCc1cc(C#N)[nH]n1,CCc1cc(C#N)[n-]n1,14.520
dimethylamino,CN(C)c1cc(C#N)[nH]n1,CN(C)c1cc(C#N)[n-]n1,14.555
amino,N#Cc1cc(N)n[nH]1,N#Cc1cc(N)n[n-]1,14.567